## Vibrations, computed (isolated molecules, harmonic)

### C[Si](C)(C)[C@@H]1CCC[C@H](NCc2cccc(Cc3nnns3)c2)C1, C18H28N4SSi

Frequencies (harmonic, cm-1): 5, 6, 10, 19, 30, 41, 54, 72, 89, 106, 142, 146, 156, 161, 163, 179, 191, 203, 210, 214, 218, 231, 258, 283, 295, 304, 332, 364, 386, 438, 441, 448, 480, 521, 532, 542, 575, 614, 626, 656, 662, 675, 676, 695, 698, 712, 722, 748, 762, 769, 775, 804, 810, 828, 852, 858, 865, 882, 883, 908, 909, 922, 932, 936, 945, 957, 982, 1001, 1016, 1023, 1051, 1060, 1073, 1093, 1109, 1111, 1121, 1162, 1173, 1183, 1188, 1195, 1196, 1215, 1236, 1254, 1270, 1275, 1282, 1286, 1287, 1294, 1298, 1315, 1326, 1334, 1340, 1345, 1354, 1369, 1380, 1382, 1399, 1408, 1459, 1460, 1461, 1468, 1471, 1472, 1476, 1477, 1481, 1485, 1488, 1492, 1502, 1506, 1517, 1527, 1639, 1659, 2908, 2954, 2971, 3004, 3008, 3019, 3025, 3025, 3026, 3026, 3050, 3058, 3060, 3066, 3073, 3081, 3105, 3106, 3107, 3108, 3110, 3111, 3111, 3155, 3174, 3190, 3204, 3494
Zero-point energy: 274.0 kcal/mol
Entropy at 298.15 K (vibrations below 60 cm^-1 counted as 60): 725.7 J/(mol K)
Rotational constants (GHz): 0.341, 0.072, 0.064

### C[Si](C)(C)[C@@H]1CCC[C@@H](NCc2ncn[nH]2)C1, C12H24N4Si

Frequencies (harmonic, cm-1): 21, 34, 52, 66, 84, 109, 123, 148, 153, 162, 171, 192, 199, 207, 229, 246, 261, 292, 305, 322, 360, 393, 430, 474, 548, 600, 616, 656, 675, 677, 694, 700, 705, 719, 735, 763, 772, 806, 826, 850, 858, 865, 876, 886, 902, 904, 914, 962, 977, 1006, 1033, 1047, 1071, 1075, 1104, 1114, 1124, 1143, 1176, 1189, 1205, 1225, 1262, 1285, 1286, 1288, 1292, 1296, 1306, 1309, 1331, 1334, 1363, 1369, 1380, 1390, 1401, 1407, 1445, 1460, 1460, 1462, 1471, 1472, 1473, 1478, 1483, 1487, 1492, 1499, 1507, 1522, 1594, 2940, 3000, 3011, 3018, 3018, 3021, 3023, 3024, 3025, 3032, 3060, 3062, 3066, 3075, 3080, 3105, 3105, 3107, 3108, 3109, 3110, 3270, 3536, 3668
Zero-point energy: 224.7 kcal/mol
Entropy at 298.15 K (vibrations below 60 cm^-1 counted as 60): 589.4 J/(mol K)
Rotational constants (GHz): 0.496, 0.375, 0.257

### C[Si](C)(C)[C@@H]1CCC[C@H](NCc2ncn[nH]2)C1, C12H24N4Si

Frequencies (harmonic, cm-1): 12, 18, 41, 56, 82, 89, 122, 142, 152, 159, 162, 179, 198, 208, 214, 228, 271, 283, 316, 329, 351, 423, 431, 467, 500, 546, 608, 625, 675, 676, 695, 699, 702, 721, 724, 762, 774, 791, 832, 851, 858, 865, 881, 883, 904, 929, 950, 960, 977, 998, 1046, 1053, 1076, 1092, 1111, 1117, 1124, 1145, 1164, 1196, 1205, 1247, 1259, 1271, 1286, 1288, 1291, 1295, 1300, 1309, 1324, 1328, 1348, 1368, 1376, 1380, 1384, 1404, 1443, 1459, 1460, 1461, 1471, 1472, 1477, 1481, 1487, 1489, 1494, 1501, 1505, 1523, 1597, 2970, 2991, 3001, 3006, 3018, 3023, 3025, 3026, 3026, 3028, 3067, 3068, 3074, 3078, 3081, 3106, 3107, 3108, 3109, 3110, 3111, 3273, 3528, 3666
Zero-point energy: 224.5 kcal/mol
Entropy at 298.15 K (vibrations below 60 cm^-1 counted as 60): 597.6 J/(mol K)
Rotational constants (GHz): 0.729, 0.198, 0.179

### C[Si](C)(C)[C@@H]1CCC[C@H](NS(=O)(=O)c2ccc(/C=N/O)nn2)C1, C14H24N4O3SSi

Frequencies (harmonic, cm-1): 11, 17, 22, 44, 62, 66, 87, 100, 103, 127, 140, 156, 159, 161, 166, 177, 184, 192, 202, 217, 232, 253, 265, 283, 300, 324, 337, 355, 378, 426, 432, 440, 443, 452, 464, 480, 521, 543, 558, 602, 630, 641, 651, 676, 695, 700, 720, 751, 763, 776, 790, 815, 852, 859, 862, 871, 881, 882, 884, 913, 928, 960, 964, 996, 1013, 1017, 1059, 1060, 1091, 1099, 1101, 1114, 1130, 1154, 1167, 1178, 1196, 1214, 1241, 1250, 1277, 1287, 1288, 1289, 1296, 1300, 1315, 1330, 1356, 1366, 1378, 1382, 1386, 1395, 1406, 1422, 1459, 1460, 1461, 1464, 1471, 1472, 1476, 1477, 1484, 1488, 1494, 1505, 1586, 1616, 1678, 2974, 2994, 3011, 3020, 3024, 3026, 3026, 3026, 3067, 3070, 3075, 3078, 3086, 3107, 3107, 3109, 3110, 3111, 3111, 3162, 3213, 3226, 3557, 3834
Zero-point energy: 239.1 kcal/mol
Entropy at 298.15 K (vibrations below 60 cm^-1 counted as 60): 714.3 J/(mol K)
Rotational constants (GHz): 0.384, 0.093, 0.082

### C[Si](C)(C)[C@@H]1CCC[C@@]1(CCO)/N=N/[C@@]1(F)NCC[C@H]2NCN[C@H]21, C16H32FN5OSi

Frequencies (harmonic, cm-1): 21, 30, 40, 51, 65, 77, 86, 103, 114, 136, 139, 150, 157, 161, 168, 175, 182, 188, 194, 204, 212, 218, 230, 244, 269, 293, 316, 328, 345, 362, 397, 416, 451, 467, 504, 533, 564, 567, 587, 609, 618, 638, 650, 682, 686, 698, 701, 719, 751, 758, 771, 781, 789, 800, 814, 859, 862, 864, 876, 881, 905, 909, 919, 929, 935, 957, 974, 990, 997, 1010, 1023, 1035, 1048, 1064, 1068, 1078, 1084, 1090, 1113, 1119, 1126, 1143, 1152, 1167, 1188, 1194, 1218, 1227, 1246, 1251, 1268, 1268, 1278, 1286, 1288, 1292, 1295, 1301, 1312, 1328, 1330, 1340, 1345, 1350, 1354, 1358, 1382, 1394, 1400, 1416, 1421, 1435, 1453, 1458, 1461, 1468, 1469, 1476, 1477, 1478, 1486, 1490, 1493, 1501, 1503, 1517, 1522, 1527, 1536, 1608, 2970, 2990, 3010, 3016, 3021, 3023, 3028, 3043, 3048, 3049, 3057, 3060, 3062, 3082, 3087, 3088, 3091, 3100, 3103, 3104, 3105, 3107, 3107, 3112, 3112, 3115, 3119, 3121, 3469, 3504, 3540, 3592
Zero-point energy: 306.1 kcal/mol
Entropy at 298.15 K (vibrations below 60 cm^-1 counted as 60): 721.5 J/(mol K)
Rotational constants (GHz): 0.348, 0.150, 0.144